Heats of reaction, computed (gas phase, 298.15 K, ±3 kJ/mol)

| reaction | type | reaction enthalpy (kJ/mol) |
| --- | --- | --- |
| Cc1oc(C(=O)O)cc1N(C)C + chlorine, ClCl → Cc1oc(C(=O)O)cc1N(C)CCl + hydrogen chloride, Cl | chlorination of a saturated carbon | -140.3 |
| Cc1oc(C(=O)O)cc1N(C)C + methanol, CO → COC(=O)c1cc(N(C)C)c(C)o1 + water, O | esterification with methanol | -19.8 |
| Cc1oc(C(=O)O)cc1N(C)C + methylamine, CN → CNC(=O)c1cc(N(C)C)c(C)o1 + water, O | condensation of the acid with methylamine | -36.7 |
| Cc1oc(C(=O)O)cc1N(C)C → Cc1occc1N(C)C + carbon dioxide, O=C=O | loss of carbon dioxide | -16.5 |